Enthalpies of homolysis of CS(=O)(=O)c1cccc2ccc([N+](=O)[O-])cc12 (calculated, isolated molecules, 298.15 K, ±3 kJ/mol):

| bond | radicals formed | enthalpy of homolysis (kJ/mol) |
| --- | --- | --- |
| C-N | CS(=O)(=O)c1cccc2cc[c]cc12 + O=[N+][O-] | 303.1 |
| C-S | methyl radical ([CH3]) + O=[N+]([O-])c1ccc2cccc([S](=O)=O)c2c1 | 304.5 |
| C-S | C[S](=O)=O + O=[N+]([O-])c1ccc2ccc[c]c2c1 | 339.2 |
| C-H | [CH2]S(=O)(=O)c1cccc2ccc([N+](=O)[O-])cc12 + hydrogen atom ([H]) | 436.9 |
| C-H | CS(=O)(=O)c1c[c]cc2ccc([N+](=O)[O-])cc12 + hydrogen atom ([H]) | 475.3 |
| C-H | CS(=O)(=O)c1cc[c]c2ccc([N+](=O)[O-])cc12 + hydrogen atom ([H]) | 475.3 |
| C-H | CS(=O)(=O)c1cccc2[c]cc([N+](=O)[O-])cc12 + hydrogen atom ([H]) | 476.5 |
| C-H | CS(=O)(=O)c1[c]ccc2ccc([N+](=O)[O-])cc12 + hydrogen atom ([H]) | 481.5 |
| C-H | CS(=O)(=O)c1cccc2ccc([N+](=O)[O-])[c]c12 + hydrogen atom ([H]) | 482.8 |
| C-H | CS(=O)(=O)c1cccc2c[c]c([N+](=O)[O-])cc12 + hydrogen atom ([H]) | 484.9 |